## Isomers, computed (gas phase, 298.15 K)

### C10H10FNO2 (±0.2 kcal/mol)

isomer,relative enthalpy (kcal/mol)
O=N[C@H](Cc1ccc(F)cc1)[C@H]1CO1,0.0
O=N[C@H](Cc1ccc(F)cc1)[C@@H]1CO1,0.4

### C8H17N3O2 (±0.2 kcal/mol)

isomer,relative enthalpy (kcal/mol)
COC(=O)[C@]1(N)CCCNC[C@H]1N,0.0
COC(=O)[C@]1(N)CCCNC[C@@H]1N,0.2

### C13H25NOS2Si (±0.8 kcal/mol)

isomer,relative enthalpy (kcal/mol)
CSCC(C)(C)[C@H](Oc1cc(S)c[nH]1)[Si](C)(C)C,0.0
C#C[C@H](CO[C@@]1(CN)C[C@H](S)CCS1)[Si](C)(C)C,23.2

### C12H16NO3P (±0.7 kcal/mol)

isomer,relative enthalpy (kcal/mol)
COC(=O)N(C(C)=O)c1cccc(P(C)C)c1,0.0
CP(C)C[C@H](CC=O)c1ccc([N+](=O)[O-])cc1,77.4
CP(C)[C@H](CC=O)Cc1ccc([N+](=O)[O-])cc1,78.6